Bond lengths and angles, computed (isolated molecules, atoms numbered as in the SMILES, hydrogens last):

**c1cc(CN[C@@H]2CC[C@H]3CCCC[C@H]32)cnn1**

bond: length (Å)
C1:C2: 1.393
C2:C3: 1.380
C3-C4: 1.503
C4-N5: 1.453
N5-C6: 1.465
C6-C7: 1.542
C7-C8: 1.543
C8-C9: 1.534
C9-C10: 1.526
C10-C11: 1.526
C11-C12: 1.525
C12-C13: 1.524
C13-C14: 1.527
C3:C15: 1.397
C15:N16: 1.329
N16:N17: 1.333
N17:C1: 1.331
C14-C6: 1.532
C14-C9: 1.535

angle: value (degrees)
C2-C1-N17: 124.2
C1-C2-C3: 117.3
C2-C3-C4: 123.1
C2-C3-C15: 115.8
C4-C3-C15: 121.1
C3-C4-N5: 111.8
C4-N5-C6: 112.9
N5-C6-C7: 109.7
N5-C6-C14: 110.3
C7-C6-C14: 104.2
C6-C7-C8: 106.7
C7-C8-C9: 105.3
C8-C9-C10: 115.4
C8-C9-C14: 103.3

**c1cc(CN[C@@H]2CC[C@@H]3NCCC[C@H]3C2)nnn1**

bond: length (Å)
C1:C2: 1.381
C2:C3: 1.381
C3-C4: 1.509
C4-N5: 1.452
N5-C6: 1.461
C6-C7: 1.528
C7-C8: 1.524
C8-C9: 1.520
C9-N10: 1.459
N10-C11: 1.460
C11-C12: 1.526
C12-C13: 1.525
C13-C14: 1.524
C14-C15: 1.525
C3:N16: 1.341
N16:N17: 1.318
N17:N18: 1.325
N18:C1: 1.334
C15-C6: 1.525
C14-C9: 1.533

angle: value (degrees)
C2-C1-N18: 122.2
C1-C2-C3: 115.8
C2-C3-C4: 123.6
C2-C3-N16: 120.7
C4-C3-N16: 115.8
C3-C4-N5: 112.4
C4-N5-C6: 115.7
N5-C6-C7: 111.1
N5-C6-C15: 108.6
C7-C6-C15: 109.6
C6-C7-C8: 112.3
C7-C8-C9: 110.7
C8-C9-N10: 110.2
C8-C9-C14: 110.8

**c1cc(CN[C@@H]2CC[C@H]3NCCC[C@@H]3C2)nnn1**

bond: length (Å)
C1:C2: 1.378
C2:C3: 1.385
C3-C4: 1.505
C4-N5: 1.452
N5-C6: 1.463
C6-C7: 1.530
C7-C8: 1.525
C8-C9: 1.519
C9-N10: 1.459
N10-C11: 1.460
C11-C12: 1.526
C12-C13: 1.525
C13-C14: 1.524
C14-C15: 1.523
C3:N16: 1.338
N16:N17: 1.324
N17:N18: 1.320
N18:C1: 1.339
C15-C6: 1.522
C14-C9: 1.532

angle: value (degrees)
C2-C1-N18: 122.4
C1-C2-C3: 115.3
C2-C3-C4: 123.1
C2-C3-N16: 121.1
C4-C3-N16: 115.9
C3-C4-N5: 111.2
C4-N5-C6: 114.6
N5-C6-C7: 114.6
N5-C6-C15: 109.2
C7-C6-C15: 110.1
C6-C7-C8: 111.5
C7-C8-C9: 111.3
C8-C9-N10: 110.3
C8-C9-C14: 110.8

**c1cc(CN[C@@H]2CC[C@H]3NCCC[C@H]3C2)nnn1**

bond: length (Å)
C1:C2: 1.381
C2:C3: 1.382
C3-C4: 1.510
C4-N5: 1.453
N5-C6: 1.462
C6-C7: 1.517
C7-C8: 1.528
C8-C9: 1.540
C9-N10: 1.465
N10-C11: 1.460
C11-C12: 1.526
C12-C13: 1.527
C13-C14: 1.531
C14-C15: 1.539
C3:N16: 1.341
N16:N17: 1.319
N17:N18: 1.324
N18:C1: 1.335
C15-C6: 1.533
C14-C9: 1.535

angle: value (degrees)
C2-C1-N18: 122.3
C1-C2-C3: 115.7
C2-C3-C4: 124.0
C2-C3-N16: 120.6
C4-C3-N16: 115.4
C3-C4-N5: 114.2
C4-N5-C6: 114.0
N5-C6-C7: 110.0
N5-C6-C15: 110.5
C7-C6-C15: 109.8
C6-C7-C8: 110.0
C7-C8-C9: 113.3
C8-C9-N10: 110.7
C8-C9-C14: 111.7